Effects of one substituent, computed (gas phase, 298.15 K, ±2 kJ/mol)

**Bond dissociation enthalpy**

substituent: molecule; product; bond dissociation enthalpy (kJ/mol)
- methyl: CCCCCP(=O)(O)O; [CH2]CCC + [CH2]P(=O)(O)O; 374.4
- H: CCCCP(=O)(O)O; [CH2]CC + [CH2]P(=O)(O)O; 375.1
- vinyl: C=CCCCCP(=O)(O)O; [CH2]CCC=C + [CH2]P(=O)(O)O; 377.0
- cyclopropyl: O=P(O)(O)CCCCC1CC1; [CH2]P(=O)(O)O + [CH2]CCC1CC1; 377.3
- methoxycarbonyl: COC(=O)CCCCP(=O)(O)O; [CH2]CCC(=O)OC + [CH2]P(=O)(O)O; 378.0
- fluoro: O=P(O)(O)CCCCF; [CH2]P(=O)(O)O + [CH2]CCF; 378.6
- formyl: O=CCCCCP(=O)(O)O; [CH2]CCC=O + [CH2]P(=O)(O)O; 385.1
- aminomethyl: NCCCCCP(=O)(O)O; [CH2]CCCN + [CH2]P(=O)(O)O; 401.9

**Hydrolysis of the C(=O)-O bond with O**

substituent: molecule; product; reaction enthalpy (kJ/mol)
- methylsulfinyl: CC(=O)OCS(C)=O; CC(=O)O + CS(=O)CO; -7.9
- acetoxy: CC(=O)OCOC(C)=O; CC(=O)O + CC(=O)OCO; -7.2
- bromo: CC(=O)OCBr; CC(=O)O + OCBr; -5.0
- methylsulfonyl: CC(=O)OCS(C)(=O)=O; CC(=O)O + CS(=O)(=O)CO; -2.3
- nitro: CC(=O)OC[N+](=O)[O-]; CC(=O)O + O=[N+]([O-])CO; 0.8
- acetyl: CC(=O)COC(C)=O; CC(=O)CO + CC(=O)O; 3.1
- phenoxy: CC(=O)OCOc1ccccc1; CC(=O)O + OCOc1ccccc1; 3.1
- formyl: CC(=O)OCC=O; CC(=O)O + O=CCO; 3.1
- carboxy: CC(=O)OCC(=O)O; CC(=O)O + O=C(O)CO; 5.3
- carbamoyl: CC(=O)OCC(N)=O; CC(=O)O + NC(=O)CO; 6.4
- carboxymethyl: CC(=O)OCCC(=O)O; CC(=O)O + O=C(O)CCO; 6.7
- trifluoromethyl: CC(=O)OCC(F)(F)F; CC(=O)O + OCC(F)(F)F; 7.4
- 2-oxopropyl: CC(=O)CCOC(C)=O; CC(=O)CCO + CC(=O)O; 7.7
- methoxymethyl: COCCOC(C)=O; CC(=O)O + COCCO; 8.5
- cyano: CC(=O)OCC#N; CC(=O)O + N#CCO; 9.5
- aminomethyl: CC(=O)OCCN; CC(=O)O + NCCO; 10.5
- acetamido: CC(=O)NCOC(C)=O; CC(=O)NCO + CC(=O)O; 10.6
- fluoromethyl: CC(=O)OCCF; CC(=O)O + OCCF; 10.7
- cyanomethyl: CC(=O)OCCC#N; CC(=O)O + N#CCCO; 12.5
- mercapto: CC(=O)OCS; CC(=O)O + OCS; 13.0
- propynyl: CC#CCOC(C)=O; CC#CCO + CC(=O)O; 13.4
- allyl: C=CCCOC(C)=O; C=CCCO + CC(=O)O; 13.4
- hydroxy: CC(=O)OCO; CC(=O)O + OCO; 14.2
- benzyl: CC(=O)OCCc1ccccc1; CC(=O)O + OCCc1ccccc1; 14.9
- 4-pyridyl: CC(=O)OCc1ccncc1; CC(=O)O + OCc1ccncc1; 15.2
- isopropenyl: C=C(C)COC(C)=O; C=C(C)CO + CC(=O)O; 15.6
- dimethylamino: CC(=O)OCN(C)C; CC(=O)O + CN(C)CO; 16.0
- 4-nitrophenyl: CC(=O)OCc1ccc([N+](=O)[O-])cc1; CC(=O)O + O=[N+]([O-])c1ccc(CO)cc1; 16.4
- 2-thienyl: CC(=O)OCc1cccs1; CC(=O)O + OCc1cccs1; 16.5
- 2-furyl: CC(=O)OCc1ccco1; CC(=O)O + OCc1ccco1; 16.5
- cyclopropyl: CC(=O)OCC1CC1; CC(=O)O + OCC1CC1; 16.6
- phenyl: CC(=O)OCc1ccccc1; CC(=O)O + OCc1ccccc1; 17.2
- 4-methylphenyl: CC(=O)OCc1ccc(C)cc1; CC(=O)O + Cc1ccc(CO)cc1; 17.5
- cyclobutyl: CC(=O)OCC1CCC1; CC(=O)O + OCC1CCC1; 18.6
- methyl: CCOC(C)=O (ethyl acetate); CC(=O)O + CCO; 19.1
- 4-methoxyphenyl: COc1ccc(COC(C)=O)cc1; CC(=O)O + COc1ccc(CO)cc1; 19.1
- isopropyl: CC(=O)OCC(C)C; CC(=O)O + CC(C)CO; 19.1
- H: COC(C)=O (methyl acetate); CC(=O)O + CO; 19.9
- 4-fluorophenyl: CC(=O)OCc1ccc(F)cc1; CC(=O)O + OCc1ccc(F)cc1; 21.4
- trimethylsilyl: CC(=O)OC[Si](C)(C)C; CC(=O)O + C[Si](C)(C)CO; 22.0